**Tautomers, computed (gas phase, 298.15 K, from a machine-learned potential, ±0.5 kcal/mol)**

| tautomer A | tautomer B | ΔH (A to B) (kcal/mol) | ΔG (A to B) (kcal/mol) | B at equilibrium (%) |
| --- | --- | --- | --- | --- |
| CC(=O)NN1CC1c1cccs1 | C=C(O)NN1CC1c1cccs1 | 21.2 | 21.5 | <1 |
| CC(=O)NN1CC1c1cccs1 | CC(O)=NN1CC1c1cccs1 | 0.4 | 0.6 | 25 |
| C=CC(OC#N)C(N)=O | C=CC(OC#N)C(=N)O | 13.1 | 13.6 | <1 |
| C=CC(OC#N)C(N)=O | C=CC(OC#N)=C(N)O | 19.3 | 20.1 | <1 |
| CC(CC(C)(C)C)C(=O)O | CC(CC(C)(C)C)=C(O)O | 24.5 | 23.9 | <1 |